**Computed conformers (gas phase, atoms numbered as in the SMILES, hydrogens last, ±0.004 eV)**

C#CC/C=C\C(=O)O

conformer	shape	energy above the lowest (eV)
1	C2-C3-C4-C5 178°; C4-C5-C6-O7 0°; C5-C6-O8-H14 -180°	0.000
2	C2-C3-C4-C5 178°; C4-C5-C6-O7 -179°; C5-C6-O8-H14 180°	0.067
3	C2-C3-C4-C5 145°; C4-C5-C6-O7 -173°; C5-C6-O8-H14 180°	0.072
4	C2-C3-C4-C5 169°; C4-C5-C6-O7 8°; C5-C6-O8-H14 1°	0.226
5	C2-C3-C4-C5 84°; C4-C5-C6-O7 139°; C5-C6-O8-H14 -6°	0.241

C#CC/C=C/C(N)=O

conformer	shape	energy above the lowest (eV)
1	C2-C3-C4-C5 0°; C4-C5-C6-N7 -180°; C5-C6-N7-H14 -179°	0.000
2	C2-C3-C4-C5 123°; C4-C5-C6-N7 177°; C5-C6-N7-H14 -11°	0.061
3	C2-C3-C4-C5 2°; C4-C5-C6-N7 25°; C5-C6-N7-H14 172°	0.087
4	C2-C3-C4-C5 -124°; C4-C5-C6-N7 -22°; C5-C6-N7-H14 -23°	0.097
5	C2-C3-C4-C5 124°; C4-C5-C6-N7 -20°; C5-C6-N7-H14 -173°	0.113

C#CC/C=C\C(N)=O

conformer	shape	energy above the lowest (eV)
1	C2-C3-C4-C5 142°; C4-C5-C6-N7 -168°; C5-C6-N7-H14 13°	0.000
2	C2-C3-C4-C5 92°; C4-C5-C6-N7 -38°; C5-C6-N7-H14 -172°	0.037
3	C2-C3-C4-C5 138°; C4-C5-C6-N7 42°; C5-C6-N7-H14 170°	0.116